Calculated bond dissociation enthalpies of CCC1CCCC(CO)N1 (isolated molecules, 298.15 K, ±0.5 kcal/mol):

| bond | radicals formed | bond dissociation enthalpy (kcal/mol) |
| --- | --- | --- |
| O-H | CCC1CCCC(C[O])N1 + [H] | 106.6 |
| C-H | [CH2]CC1CCCC(CO)N1 + [H] | 100.7 |
| C-H | CCC1CC[CH]C(CO)N1 + [H] | 100.6 |
| C-H | CCC1[CH]CCC(CO)N1 + [H] | 99.8 |
| C-H | CCC1C[CH]CC(CO)N1 + [H] | 99.1 |
| C-H | C[CH]C1CCCC(CO)N1 + [H] | 99.0 |
| C-O | [CH2]C1CCCC(CC)N1 + [OH] | 96.3 |
| N-H | CCC1CCCC(CO)[N]1 + [H] | 94.3 |
| C-H | CCC1CCCC([CH]O)N1 + [H] | 94.1 |
| C-H | CC[C]1CCCC(CO)N1 + [H] | 91.9 |
| C-H | CCC1CCC[C](CO)N1 + [H] | 91.0 |
| C-C | [CH3] + [CH2]C1CCCC(CO)N1 | 89.9 |
| C-C | [CH2]C + OCC1CCC[CH]N1 | 83.0 |
| C-C | CCC1CCC[CH]N1 + [CH2]O | 81.9 |